Calculated positions (Å) and forces (eV/Å, ±0.009), one bond to hydrogen stretched or pressed. Atoms in the order of the SMILES, hydrogens last

molecule,bond,relaxed length (Å),length (Å),"force on H, away from its neighbour (eV/Å)",energy above the relaxed shape (eV)
NC(=O)CC(=O)/C=C(/O)c1ccncc1,C4–H18,1.083,0.954,6.583,0.375
Clc1ccc(-c2cncs2)cc1,C3–H13,1.079,1.403,-4.840,1.053
C=C[C@H](O/C=C/C#N)SC,C6–H16,1.079,0.950,6.771,0.387
CC(=O)NC[C@H](F)c1ccccc1,C6–H20,1.090,0.960,6.335,0.363
C=CC[C@H](O)[C@@H](O)CC#N,C6–H18,1.090,1.199,-2.607,0.157
C=CO[C@H](/C=C/CCO)C(C)=O,C5–H17,1.085,1.411,-4.641,1.021
CC(=O)[C@@H]1CC[C@@H](B(O)O)CC1,C1–H13,1.092,1.311,-3.942,0.530

# NC(=O)CC(=O)/C=C(/O)c1ccncc1

Positions:
N1 2.429 -0.474 2.614
C2 1.232 -0.784 2.067
O3 0.842 -1.923 1.896
C4 0.354 0.416 1.717
C5 1.062 1.494 0.917
O6 2.062 2.020 1.387
C7 0.530 2.012 -0.346
C8 -0.313 1.449 -1.237
O9 -0.777 2.151 -2.301
C10 -0.821 0.067 -1.266
C11 0.016 -1.019 -1.043
C12 -0.525 -2.300 -1.085
N13 -1.806 -2.551 -1.351
C14 -2.599 -1.498 -1.582
C15 -2.162 -0.182 -1.558
H16 2.758 0.477 2.564
H17 3.068 -1.227 2.791
H18 -0.436 0.085 1.298
H19 0.075 0.898 2.656
H20 0.909 3.004 -0.571
H21 -0.481 3.063 -2.230
H22 1.068 -0.881 -0.841
H23 0.104 -3.156 -0.886
H24 -3.635 -1.723 -1.798
H25 -2.845 0.630 -1.755

Forces:
N1 -0.036 -0.040 -0.006
C2 0.135 0.124 0.075
O3 -0.048 -0.027 -0.018
C4 5.213 2.146 2.756
C5 0.095 0.016 0.086
O6 -0.004 0.020 -0.036
C7 0.007 -0.004 0.026
C8 -0.023 0.021 -0.035
O9 -0.001 -0.029 0.013
C10 0.026 -0.021 0.040
C11 -0.027 0.012 0.019
C12 -0.015 0.019 0.002
N13 0.003 0.002 0.000
C14 0.022 0.018 -0.002
C15 -0.019 -0.026 -0.002
H16 0.007 0.018 -0.007
H17 0.019 -0.008 0.001
H18 -5.432 -2.269 -2.946
H19 0.063 0.020 0.030
H20 -0.003 -0.001 -0.001
H21 0.005 0.023 0.002
H22 0.020 0.004 0.003
H23 0.000 -0.018 0.001
H24 -0.007 0.001 -0.001
H25 -0.001 0.001 -0.002

# Clc1ccc(-c2cncs2)cc1

Positions:
Cl1 0.371 -2.059 -4.119
C2 0.222 -1.312 -2.566
C3 -0.839 -1.656 -1.741
C4 -0.956 -1.048 -0.497
C5 -0.018 -0.107 -0.066
C6 -0.142 0.547 1.238
C7 0.281 1.794 1.612
N8 0.031 2.163 2.908
C9 -0.585 1.200 3.531
S10 -0.895 -0.206 2.592
C11 1.047 0.212 -0.912
C12 1.168 -0.379 -2.161
H13 -1.784 -2.600 -2.171
H14 -1.793 -1.302 0.138
H15 0.769 2.495 0.952
H16 -0.890 1.254 4.564
H17 1.800 0.918 -0.585
H18 1.993 -0.131 -2.813

Forces:
Cl1 0.032 0.021 0.002
C2 -0.187 -0.263 -0.239
C3 -2.870 -2.792 -1.180
C4 -0.256 -0.242 -0.055
C5 0.044 0.005 -0.063
C6 -0.010 0.008 0.028
C7 -0.002 -0.011 -0.004
N8 -0.011 -0.035 0.001
C9 0.008 0.026 0.004
S10 -0.006 0.000 0.003
C11 0.060 0.056 0.011
C12 -0.037 0.000 0.058
H13 3.277 3.252 1.455
H14 0.000 0.012 0.008
H15 0.003 0.008 -0.009
H16 0.004 -0.005 -0.014
H17 -0.026 -0.024 -0.008
H18 -0.021 -0.016 0.002

# C=C[C@H](O/C=C/C#N)SC

Positions:
C1 0.018 0.345 -2.647
C2 -0.937 -0.258 -1.942
C3 -1.063 -0.206 -0.456
O4 -0.105 0.716 0.051
C5 -0.210 0.999 1.361
C6 0.659 1.830 1.949
C7 0.534 2.132 3.335
N8 0.451 2.388 4.462
S9 -0.909 -1.853 0.292
C10 0.764 -2.261 -0.234
H11 0.046 0.247 -3.722
H12 0.773 0.948 -2.169
H13 -1.690 -0.865 -2.428
H14 -2.069 0.117 -0.174
H15 -1.015 0.524 1.907
H16 1.369 2.228 1.460
H17 1.473 -1.539 0.161
H18 0.833 -2.302 -1.318
H19 0.981 -3.242 0.183

Forces:
C1 -0.026 -0.021 -0.010
C2 -0.004 0.003 -0.001
C3 0.017 -0.004 -0.010
O4 0.016 0.016 0.012
C5 -0.105 -0.057 0.090
C6 -4.909 -2.769 3.340
C7 -0.055 -0.028 0.043
N8 -0.004 0.004 0.009
S9 -0.004 -0.007 -0.004
C10 0.009 -0.025 0.002
H11 0.004 0.004 0.019
H12 0.013 0.008 -0.003
H13 0.008 0.008 -0.001
H14 -0.014 0.005 0.004
H15 -0.010 -0.009 -0.015
H16 5.067 2.849 -3.472
H17 0.002 0.003 -0.005
H18 -0.003 0.004 0.006
H19 -0.003 0.017 -0.005

# CC(=O)NC[C@H](F)c1ccccc1

Positions:
C1 2.124 3.374 -2.032
C2 1.356 2.099 -1.789
O3 0.342 1.818 -2.407
N4 1.861 1.278 -0.829
C5 1.122 0.108 -0.415
C6 -0.015 0.446 0.534
F7 0.551 0.986 1.688
C8 -0.834 -0.764 0.871
C9 -0.665 -1.446 2.072
C10 -1.409 -2.593 2.331
C11 -2.316 -3.068 1.392
C12 -2.487 -2.387 0.190
C13 -1.751 -1.238 -0.068
H14 3.129 3.346 -1.618
H15 2.172 3.551 -3.102
H16 1.576 4.199 -1.578
H17 2.593 1.622 -0.235
H18 1.798 -0.589 0.079
H19 0.709 -0.369 -1.301
H20 -0.563 1.131 0.145
H21 0.034 -1.070 2.804
H22 -1.280 -3.116 3.269
H23 -2.890 -3.961 1.595
H24 -3.194 -2.748 -0.543
H25 -1.887 -0.702 -0.999

Forces:
C1 -0.019 -0.002 -0.019
C2 -0.015 0.018 0.000
O3 0.014 0.001 0.014
N4 -0.013 -0.007 0.019
C5 0.076 -0.094 0.015
C6 3.453 -4.388 2.374
F7 0.072 0.032 0.119
C8 0.039 -0.108 0.032
C9 -0.015 0.016 -0.025
C10 -0.013 -0.043 0.035
C11 0.009 0.020 -0.010
C12 -0.004 -0.014 0.012
C13 0.016 0.043 -0.007
H14 0.003 0.003 0.003
H15 0.003 -0.002 0.016
H16 0.008 -0.009 -0.007
H17 -0.007 -0.001 -0.005
H18 0.009 -0.001 -0.013
H19 0.006 0.003 0.004
H20 -3.620 4.534 -2.543
H21 0.011 0.000 0.005
H22 0.004 0.014 -0.020
H23 -0.005 -0.002 0.000
H24 -0.009 0.000 -0.003
H25 -0.001 -0.014 0.005

# C=CC[C@H](O)[C@@H](O)CC#N

Positions:
C1 2.468 2.190 0.421
C2 2.080 1.181 -0.360
C3 1.391 -0.050 0.141
C4 -0.090 -0.021 -0.225
O5 -0.738 1.110 0.346
C6 -0.841 -1.227 0.323
O7 -0.860 -1.202 1.732
C8 -2.283 -1.280 -0.201
C9 -2.326 -1.469 -1.649
N10 -2.312 -1.616 -2.796
H11 2.346 2.142 1.496
H12 2.933 3.073 0.009
H13 2.221 1.257 -1.433
H14 1.837 -0.942 -0.303
H15 1.484 -0.126 1.225
H16 -0.196 -0.002 -1.316
H17 -0.150 1.866 0.249
H18 -0.268 -2.229 -0.002
H19 -1.046 -0.290 1.979
H20 -2.794 -0.351 0.051
H21 -2.804 -2.103 0.284

Forces:
C1 -0.013 -0.014 -0.016
C2 0.005 0.005 0.026
C3 0.016 -0.005 -0.001
C4 0.085 -0.093 -0.066
O5 -0.029 -0.006 0.018
C6 1.074 -1.947 -0.535
O7 0.026 -0.121 -0.114
C8 0.065 -0.084 -0.023
C9 -0.005 -0.002 0.014
N10 0.004 -0.002 -0.008
H11 0.004 0.000 0.001
H12 0.002 0.005 0.006
H13 -0.001 0.003 -0.012
H14 -0.016 0.019 0.007
H15 -0.004 0.002 -0.010
H16 -0.001 -0.003 0.020
H17 0.009 -0.003 0.000
H18 -1.240 2.187 0.689
H19 0.004 0.052 -0.007
H20 0.014 0.007 0.011
H21 -0.003 0.001 -0.001

# C=CO[C@H](/C=C/CCO)C(C)=O

Positions:
C1 2.884 1.669 1.627
C2 2.296 0.568 2.097
O3 1.337 -0.185 1.498
C4 0.886 0.277 0.231
C5 -0.323 -0.526 -0.130
C6 -1.433 0.019 -0.625
C7 -2.642 -0.763 -1.029
C8 -3.880 -0.344 -0.259
O9 -4.146 1.015 -0.583
C10 1.957 0.097 -0.852
C11 2.820 -1.129 -0.769
O12 2.049 0.912 -1.742
H13 2.660 2.112 0.670
H14 3.627 2.147 2.244
H15 2.548 0.149 3.060
H16 0.636 1.339 0.273
H17 -0.219 -1.922 0.044
H18 -1.490 1.095 -0.743
H19 -2.469 -1.829 -0.872
H20 -2.841 -0.610 -2.092
H21 -3.705 -0.458 0.815
H22 -4.722 -0.980 -0.542
H23 -4.899 1.308 -0.070
H24 2.204 -2.019 -0.645
H25 3.422 -1.206 -1.669
H26 3.465 -1.058 0.106

Forces:
C1 -0.007 -0.008 0.015
C2 -0.004 -0.007 0.017
O3 0.027 0.054 -0.007
C4 0.109 -0.389 0.109
C5 0.200 -3.804 0.451
C6 -0.007 -0.527 0.042
C7 -0.052 0.000 0.005
C8 0.023 0.015 0.003
O9 0.002 -0.010 0.004
C10 0.048 -0.029 -0.052
C11 0.003 0.008 0.010
O12 -0.018 0.010 0.021
H13 -0.002 0.009 -0.019
H14 0.009 0.003 0.008
H15 -0.004 0.004 -0.017
H16 -0.064 -0.008 -0.013
H17 -0.330 4.593 -0.579
H18 0.055 0.030 0.033
H19 0.031 0.035 0.006
H20 -0.006 0.007 -0.021
H21 -0.001 0.000 -0.012
H22 -0.003 -0.005 -0.005
H23 -0.006 0.013 0.003
H24 -0.008 0.005 0.003
H25 0.001 -0.001 -0.003
H26 0.003 0.004 -0.002

# CC(=O)[C@@H]1CC[C@@H](B(O)O)CC1

Positions:
C1 3.568 -0.941 -1.160
C2 2.395 -0.013 -1.335
O3 2.398 0.877 -2.158
C4 1.195 -0.235 -0.433
C5 -0.042 -0.543 -1.279
C6 -1.281 -0.709 -0.408
C7 -1.532 0.533 0.468
B8 -2.830 0.319 1.337
O9 -4.098 0.474 0.841
O10 -2.714 -0.083 2.632
C11 -0.286 0.837 1.303
C12 0.953 1.004 0.431
H13 4.001 -0.872 0.075
H14 3.244 -1.970 -1.324
H15 4.363 -0.683 -1.852
H16 1.395 -1.089 0.222
H17 -0.186 0.284 -1.979
H18 0.125 -1.444 -1.874
H19 -2.148 -0.916 -1.040
H20 -1.152 -1.580 0.242
H21 -1.699 1.377 -0.215
H22 -4.113 0.771 -0.068
H23 -3.573 -0.212 3.041
H24 -0.131 0.021 2.014
H25 -0.442 1.738 1.900
H26 0.833 1.862 -0.235
H27 1.829 1.202 1.054

Forces:
C1 1.075 0.213 3.152
C2 0.032 -0.013 0.301
O3 0.052 -0.012 -0.061
C4 -0.015 -0.025 -0.016
C5 -0.023 0.043 -0.015
C6 -0.001 -0.002 -0.002
C7 -0.003 0.000 -0.012
B8 -0.004 0.002 0.003
O9 -0.021 0.003 -0.008
O10 0.005 -0.008 0.006
C11 0.009 0.017 0.015
C12 -0.003 0.001 -0.006
H13 -1.314 -0.205 -3.711
H14 0.070 0.000 0.199
H15 0.098 0.030 0.157
H16 0.012 0.000 -0.003
H17 0.002 -0.018 0.004
H18 0.001 -0.010 -0.006
H19 0.005 0.005 0.002
H20 0.001 -0.013 0.008
H21 0.003 0.009 -0.002
H22 0.006 -0.004 0.004
H23 0.004 0.002 -0.004
H24 0.002 -0.001 0.002
H25 0.002 -0.014 -0.012
H26 -0.004 0.003 0.002
H27 0.009 -0.005 0.003